Computed conformers (gas phase, atoms numbered as in the SMILES, hydrogens last, ±0.4 kJ/mol)

C=C(C)[C@@H]1C(=O)NC(=O)[C@H]1CO:

conformer: shape | energy above the lowest (kJ/mol)
1: C1-C2-C4-C5 -132°; C8-C10-C11-O12 56°; C10-C11-O12-H23 -79° | 0.00
2: C1-C2-C4-C5 118°; C8-C10-C11-O12 -65°; C10-C11-O12-H23 54°; hydrogen bond O12-H···O9 2.12 Å | 2.94
3: C1-C2-C4-C5 6°; C8-C10-C11-O12 -66°; C10-C11-O12-H23 51°; hydrogen bond O12-H···O9 2.10 Å | 3.73
4: C1-C2-C4-C5 6°; C8-C10-C11-O12 58°; C10-C11-O12-H23 -81° | 5.64
5: C1-C2-C4-C5 -130°; C8-C10-C11-O12 176°; C10-C11-O12-H23 67° | 10.41

C#CCNC(=O)OC:

1: C2-C3-N4-C5 173°; C3-N4-C5-O6 -8°; N4-C5-O7-C8 179° | 0.00
2: C2-C3-N4-C5 75°; C3-N4-C5-O6 -163°; N4-C5-O7-C8 179° | 4.75
3: C2-C3-N4-C5 -179°; C3-N4-C5-O6 -175°; N4-C5-O7-C8 179° | 5.85
4: C2-C3-N4-C5 -180°; C3-N4-C5-O6 7°; N4-C5-O7-C8 -2° | 29.16

15
C#CCNC(=O)OC conformer 1, 0.00 kJ/mol
C -1.25 2.64 -2.58
C -1.04 1.56 -2.10
C -0.75 0.26 -1.51
N -0.07 0.43 -0.24
C 0.17 -0.65 0.54
O -0.27 -1.76 0.33
O 0.95 -0.32 1.59
C 1.22 -1.41 2.47
H -1.44 3.60 -3.00
H -1.68 -0.29 -1.33
H -0.15 -0.34 -2.20
H 0.45 1.27 -0.07
H 1.84 -1.00 3.26
H 0.29 -1.80 2.89
H 1.73 -2.20 1.95

15
C#CCNC(=O)OC conformer 2, 4.75 kJ/mol
C -0.40 -2.90 0.84
C -0.37 -2.13 -0.09
C -0.35 -1.18 -1.21
N -1.06 0.05 -0.94
C -0.57 1.03 -0.13
O -1.23 1.92 0.35
O 0.76 0.91 0.03
C 1.35 1.93 0.84
H -0.43 -3.57 1.66
H 0.68 -0.94 -1.47
H -0.81 -1.65 -2.08
H -2.07 0.00 -0.90
H 2.40 1.70 0.89
H 1.19 2.91 0.39
H 0.91 1.92 1.83

15
C#CCNC(=O)OC conformer 3, 5.85 kJ/mol
C 1.75 -2.90 1.83
C 1.02 -2.16 1.23
C 0.15 -1.25 0.49
N 0.83 0.02 0.28
C 0.28 1.08 -0.35
O 0.86 2.11 -0.61
O -1.01 0.84 -0.64
C -1.67 1.93 -1.29
H 2.40 -3.55 2.36
H -0.14 -1.70 -0.46
H -0.77 -1.08 1.06
H 1.82 0.08 0.47
H -2.69 1.61 -1.46
H -1.64 2.82 -0.66
H -1.18 2.16 -2.24

15
C#CCNC(=O)OC conformer 4, 29.16 kJ/mol
C 2.33 -1.11 -2.16
C 1.24 -1.18 -1.66
C -0.08 -1.24 -1.05
N -0.19 -0.23 -0.01
C -1.37 -0.15 0.68
O -2.26 -0.94 0.54
O -1.49 0.88 1.55
C -0.40 1.77 1.75
H 3.29 -1.06 -2.61
H -0.25 -2.22 -0.60
H -0.86 -1.10 -1.81
H 0.44 0.55 -0.06
H -0.71 2.45 2.53
H -0.20 2.35 0.84
H 0.50 1.24 2.06